## Calculated reaction energies (isolated molecules, 298.15 K, from a machine-learned potential, ±3 kJ/mol)

reaction: type | ΔH (kJ/mol)
CN=C1CCC(C(F)(F)F)CC1Br + O (water) -> O=C1CCC(C(F)(F)F)CC1Br + CN (methylamine): reverse of the imine formation with methylamine | 11.2
NC1CC(C(F)(F)F)CCC1=O + Br (hydrogen bromide) -> O=C1CCC(C(F)(F)F)CC1Br + N (ammonia): reverse of the exchange of bromine for amino | -9.6
CC1CCC(=O)C(Br)C1 + FC(F)F (fluoroform) -> O=C1CCC(C(F)(F)F)CC1Br + C (methane): reverse of the exchange of groups with methane | -33.6
O=C1C=CC(C(F)(F)F)CC1 + Br (hydrogen bromide) -> O=C1CCC(C(F)(F)F)CC1Br: reverse of the loss of hydrogen bromide | -55.7